Computed geometry of COc1ccc([C@](C)(CCn2cnnc2)C(C)C)cc1, C16H23N3O (isolated molecules, Å, at the energy minimum)

Rotational constants (GHz): 0.425, 0.260, 0.190

43
C16H23N3O
N -4.255 -0.238 0.516
C 1.151 4.510 -2.823
C 1.152 2.351 -1.056
C -3.197 -0.908 2.277
H -2.921 -1.431 3.176
H 2.199 4.206 -2.823
H 1.749 1.246 0.659
H -1.157 0.813 3.164
H 0.911 4.984 -1.870
C -0.018 -0.532 1.939
H -1.121 1.337 -3.338
C 0.342 2.383 -2.189
C 1.108 1.242 -0.214
N -4.288 -1.111 1.586
H 1.543 -3.042 -1.190
N -2.435 0.068 1.715
C 1.878 -2.799 1.504
H 1.692 -2.479 2.528
C -3.145 0.447 0.619
H 1.224 -3.643 1.285
C 0.274 0.151 -0.459
H -0.251 -1.390 2.573
C -0.497 1.304 -2.456
O 0.299 3.410 -3.077
C 1.694 -1.671 0.491
H -2.807 1.208 -0.063
H -1.777 -1.671 0.038
C 0.268 -1.036 0.502
H 3.164 -2.443 -0.883
H -0.892 1.406 1.530
C -0.774 -2.086 0.104
H 0.894 -0.089 2.350
H -0.800 -2.886 0.842
H 2.382 -0.867 0.772
C -1.112 0.516 2.116
H 2.904 -3.164 1.458
C -0.527 0.211 -1.603
H 1.815 3.168 -0.819
H 0.979 5.215 -3.630
C 2.111 -2.161 -0.893
H 1.974 -1.393 -1.654
H -1.195 -0.604 -1.842
H -0.540 -2.531 -0.862